Geometry (computed, isolated molecules, Å, at the energy minimum)

31
C12H15N3S
S -3.341 1.381 3.744
H 0.294 1.678 -0.850
H -4.659 1.258 3.558
H -4.405 0.858 -0.821
H -0.359 -0.975 1.803
H 3.094 0.032 0.691
N -0.169 -0.091 -3.113
H 1.282 -1.622 1.710
C 2.926 -1.561 -2.176
C 2.375 -0.017 -0.125
C 0.664 -1.126 -0.864
C 0.189 -0.566 -2.120
C 0.879 -0.060 0.271
H 2.419 -2.192 -0.189
C -1.315 1.220 0.467
H 2.712 -0.744 -2.866
H 2.575 0.789 -0.833
C 0.152 1.281 0.155
C -2.961 1.247 2.035
H 0.039 -1.977 -0.599
C 2.210 -1.361 -0.861
H 4.003 -1.595 -2.014
H -2.014 0.972 -1.565
N -1.660 1.327 1.756
H 0.990 -0.031 2.422
C -3.602 0.986 -0.107
C 0.684 -0.714 1.630
H 2.627 -2.493 -2.655
C -2.281 1.048 -0.522
N -3.966 1.079 1.174
H 0.618 1.968 0.863
SMILES: C[C@H]1C[C@@](C)(Cc2ccnc(S)n2)[C@H]1C#N

31
C12H15N3S
C 0.616 -1.694 3.390
C 0.405 -1.758 1.896
C -1.029 -1.656 1.337
H 0.915 -2.624 1.475
C 0.758 -0.500 1.062
H 1.674 -1.597 3.634
H -2.359 0.110 -0.461
C 2.069 -0.456 0.438
H -1.138 -1.882 -1.537
N 3.124 -0.462 -0.038
N 0.515 1.588 -1.092
C 1.031 2.440 -1.981
H 0.373 -0.990 -1.782
N 0.357 3.167 -2.876
H 3.021 1.683 -1.132
C -1.605 2.099 -2.032
C -1.380 0.452 -0.117
H 0.089 -0.838 3.816
H 0.365 -2.467 -0.824
H -1.528 -2.580 1.049
H -1.520 3.570 -3.603
H 0.240 -2.595 3.874
C -0.963 2.986 -2.882
H 0.623 0.405 1.656
C -0.808 1.409 -1.125
H -1.552 1.004 0.812
C -0.509 -0.760 0.184
S 2.768 2.654 -2.021
H -1.673 -1.096 2.018
H -2.674 1.956 -2.068
C -0.206 -1.570 -1.065
SMILES: C[C@H]1C[C@@](C)(Cc2ccnc(S)n2)[C@@H]1C#N